Computed reaction enthalpies from bond strengths (isolated molecules, 298.15 K, bond dissociation enthalpies in kJ/mol, from a machine-learned potential, ±2 kJ/mol)

CC(Br)CC=O + F -> O=CCC(Br)CF + [H][H]
Broken: C-H in CC(Br)CC=O 424, F-H in F 570
Formed: C-F in O=CCC(Br)CF 465, H-H in [H][H] 435
ΔH = 994 - 900 = 94 kJ/mol

CC(C)CC(N)CC=O + Br -> CC(Br)CC(N)CC=O + C
Broken: C-C in CC(C)CC(N)CC=O 363, Br-H in Br 365
Formed: C-Br in CC(Br)CC(N)CC=O 290, C-H in C 438
ΔH = 728 - 728 = 0 kJ/mol

CC(CC=O)B(O)O + Br -> O=CBr + CC(C)B(O)O
Broken: C-C in CC(CC=O)B(O)O 356, Br-H in Br 365
Formed: C-Br in O=CBr 283, C-H in CC(C)B(O)O 418
ΔH = 721 - 701 = 20 kJ/mol

CC(CC=O)C(C)(C)C + O -> CC(CO)C(C)(C)C + C=O
Broken: C-C in CC(CC=O)C(C)(C)C 348, O-H in O 496
Formed: C-O in CC(CO)C(C)(C)C 389, C-H in C=O 368
ΔH = 844 - 757 = 87 kJ/mol

CC(CC=O)C(F)(F)F + Cl -> O=CCC(Cl)C(F)(F)F + C
Broken: C-C in CC(CC=O)C(F)(F)F 384, Cl-H in Cl 431
Formed: C-Cl in O=CCC(Cl)C(F)(F)F 339, C-H in C 438
ΔH = 815 - 777 = 38 kJ/mol